# Effects of one substituent, computed (gas phase, 298.15 K, machine-learned potential, ±0.02 eV)

## Bond dissociation enthalpy

| substituent | molecule | product | bond dissociation enthalpy (eV) |
| --- | --- | --- | --- |
| aminomethyl | NCC(N)C(=O)OCO | NCC(N)[C]=O + [O]CO | 4.243 |
| methoxycarbonyl | COC(=O)C(N)C(=O)OCO | COC(=O)C(N)[C]=O + [O]CO | 4.251 |
| tert-butyl | CC(C)(C)C(N)C(=O)OCO | CC(C)(C)C(N)[C]=O + [O]CO | 4.255 |
| dimethylamino | CN(C)C(N)C(=O)OCO | CN(C)C(N)[C]=O + [O]CO | 4.257 |
| methoxy | COC(N)C(=O)OCO | COC(N)[C]=O + [O]CO | 4.258 |
| vinyl | C=CC(N)C(=O)OCO | C=CC(N)[C]=O + [O]CO | 4.264 |
| methyl | CC(N)C(=O)OCO | CC(N)[C]=O + [O]CO | 4.264 |
| amino | NC(N)C(=O)OCO | NC(N)[C]=O + [O]CO | 4.267 |
| ethyl | CCC(N)C(=O)OCO | CCC(N)[C]=O + [O]CO | 4.270 |
| benzyl | NC(Cc1ccccc1)C(=O)OCO | NC([C]=O)Cc1ccccc1 + [O]CO | 4.272 |
| H | NCC(=O)OCO | NC[C]=O + [O]CO | 4.273 |
| isopropyl | CC(C)C(N)C(=O)OCO | CC(C)C(N)[C]=O + [O]CO | 4.275 |
| ethynyl | C#CC(N)C(=O)OCO | C#CC(N)[C]=O + [O]CO | 4.281 |
| cyclopropyl | NC(C(=O)OCO)C1CC1 | NC([C]=O)C1CC1 + [O]CO | 4.284 |
| phenyl | NC(C(=O)OCO)c1ccccc1 | NC([C]=O)c1ccccc1 + [O]CO | 4.293 |
| formyl | NC(C=O)C(=O)OCO | NC([C]=O)C=O + [O]CO | 4.297 |
| acetoxy | CC(=O)OC(N)C(=O)OCO | CC(=O)OC(N)[C]=O + [O]CO | 4.298 |
| hydroxymethyl | NC(CO)C(=O)OCO | NC([C]=O)CO + [O]CO | 4.300 |
| fluoro | NC(F)C(=O)OCO | NC(F)[C]=O + [O]CO | 4.304 |
| cyano | N#CC(N)C(=O)OCO | N#CC(N)[C]=O + [O]CO | 4.305 |
| carboxy | NC(C(=O)O)C(=O)OCO | NC([C]=O)C(=O)O + [O]CO | 4.307 |
| trifluoromethyl | NC(C(=O)OCO)C(F)(F)F | NC([C]=O)C(F)(F)F + [O]CO | 4.310 |
| methylthio | CSC(N)C(=O)OCO | CSC(N)[C]=O + [O]CO | 4.313 |
| acetyl | CC(=O)C(N)C(=O)OCO | CC(=O)C(N)[C]=O + [O]CO | 4.319 |
| mercapto | NC(S)C(=O)OCO | NC(S)[C]=O + [O]CO | 4.320 |
| nitro | NC(C(=O)OCO)[N+](=O)[O-] | NC([C]=O)[N+](=O)[O-] + [O]CO | 4.326 |
| acetamido | CC(=O)NC(N)C(=O)OCO | CC(=O)NC(N)[C]=O + [O]CO | 4.340 |
| hydroxy | NC(O)C(=O)OCO | NC(O)[C]=O + [O]CO | 4.345 |
| carbamoyl | NC(=O)C(N)C(=O)OCO | NC(=O)C(N)[C]=O + [O]CO | 4.345 |
| chloro | NC(Cl)C(=O)OCO | NC(Cl)[C]=O + [O]CO | 4.346 |
| methylsulfonyl | CS(=O)(=O)C(N)C(=O)OCO | CS(=O)(=O)C(N)[C]=O + [O]CO | 4.354 |
| bromo | NC(Br)C(=O)OCO | NC(Br)[C]=O + [O]CO | 4.356 |

| substituent | molecule | product | bond dissociation enthalpy (eV) |
| --- | --- | --- | --- |
| 4-(trifluoromethyl)phenyl | O=C(O)CC(=O)C(O)c1ccc(C(F)(F)F)cc1 | O=C(O)CC(=O)[CH]c1ccc(C(F)(F)F)cc1 + [OH] | 3.518 |
| phenoxy | O=C(O)CC(=O)C(O)Oc1ccccc1 | O=C(O)CC(=O)[CH]Oc1ccccc1 + [OH] | 3.807 |
| H | O=C(O)CC(=O)CO | [CH2]C(=O)CC(=O)O + [OH] | 3.875 |
| chloro | O=C(O)CC(=O)C(O)Cl | O=C(O)CC(=O)[CH]Cl + [OH] | 3.890 |
| carboxymethyl | O=C(O)CC(=O)C(O)CC(=O)O | O=C(O)C[CH]C(=O)CC(=O)O + [OH] | 3.910 |
| difluoromethyl | O=C(O)CC(=O)C(O)C(F)F | O=C(O)CC(=O)[CH]C(F)F + [OH] | 3.991 |

## Proton affinity

| substituent | molecule | product | proton affinity (eV) |
| --- | --- | --- | --- |
| nitro | CCCOC(=O)c1cccc([N+](=O)[O-])c1 | CCCOC(=[OH+])c1cccc([N+](=O)[O-])c1 | 8.525 |
| cyano | CCCOC(=O)c1cccc(C#N)c1 | CCCOC(=[OH+])c1cccc(C#N)c1 | 8.527 |
| trifluoromethyl | CCCOC(=O)c1cccc(C(F)(F)F)c1 | CCCOC(=[OH+])c1cccc(C(F)(F)F)c1 | 8.646 |
| methylsulfonyl | CCCOC(=O)c1cccc(S(C)(=O)=O)c1 | CCCOC(=[OH+])c1cccc(S(C)(=O)=O)c1 | 8.682 |
| chloro | CCCOC(=O)c1cccc(Cl)c1 | CCCOC(=[OH+])c1cccc(Cl)c1 | 8.750 |
| fluoro | CCCOC(=O)c1cccc(F)c1 | CCCOC(=[OH+])c1cccc(F)c1 | 8.751 |
| formyl | CCCOC(=O)c1cccc(C=O)c1 | CCCOC(=[OH+])c1cccc(C=O)c1 | 8.751 |
| bromo | CCCOC(=O)c1cccc(Br)c1 | CCCOC(=[OH+])c1cccc(Br)c1 | 8.761 |
| carboxy | CCCOC(=O)c1cccc(C(=O)O)c1 | CCCOC(=[OH+])c1cccc(C(=O)O)c1 | 8.796 |
| ethynyl | C#Cc1cccc(C(=O)OCCC)c1 | C#Cc1cccc(C(=[OH+])OCCC)c1 | 8.849 |
| mercapto | CCCOC(=O)c1cccc(S)c1 | CCCOC(=[OH+])c1cccc(S)c1 | 8.861 |
| acetyl | CCCOC(=O)c1cccc(C(C)=O)c1 | CCCOC(=[OH+])c1cccc(C(C)=O)c1 | 8.863 |
| carbamoyl | CCCOC(=O)c1cccc(C(N)=O)c1 | CCCOC(=[OH+])c1cccc(C(N)=O)c1 | 8.886 |
| methoxycarbonyl | CCCOC(=O)c1cccc(C(=O)OC)c1 | CCCOC(=[OH+])c1cccc(C(=O)OC)c1 | 8.897 |
| H | CCCOC(=O)c1ccccc1 | CCCOC(=[OH+])c1ccccc1 | 8.907 |
| hydroxy | CCCOC(=O)c1cccc(O)c1 | CCCOC(=[OH+])c1cccc(O)c1 | 8.919 |
| vinyl | C=Cc1cccc(C(=O)OCCC)c1 | C=Cc1cccc(C(=[OH+])OCCC)c1 | 8.946 |
| methylthio | CCCOC(=O)c1cccc(SC)c1 | CCCOC(=[OH+])c1cccc(SC)c1 | 8.947 |
| acetoxy | CCCOC(=O)c1cccc(OC(C)=O)c1 | CCCOC(=[OH+])c1cccc(OC(C)=O)c1 | 8.957 |
| methoxy | CCCOC(=O)c1cccc(OC)c1 | CCCOC(=[OH+])c1cccc(OC)c1 | 8.986 |
| methyl | CCCOC(=O)c1cccc(C)c1 | CCCOC(=[OH+])c1cccc(C)c1 | 8.990 |
| phenyl | CCCOC(=O)c1cccc(-c2ccccc2)c1 | CCCOC(=[OH+])c1cccc(-c2ccccc2)c1 | 8.995 |
| ethyl | CCCOC(=O)c1cccc(CC)c1 | CCCOC(=[OH+])c1cccc(CC)c1 | 9.003 |
| isopropyl | CCCOC(=O)c1cccc(C(C)C)c1 | CCCOC(=[OH+])c1cccc(C(C)C)c1 | 9.015 |
| cyclopropyl | CCCOC(=O)c1cccc(C2CC2)c1 | CCCOC(=[OH+])c1cccc(C2CC2)c1 | 9.020 |
| tert-butyl | CCCOC(=O)c1cccc(C(C)(C)C)c1 | CCCOC(=[OH+])c1cccc(C(C)(C)C)c1 | 9.044 |
| amino | CCCOC(=O)c1cccc(N)c1 | CCCOC(=[OH+])c1cccc(N)c1 | 9.066 |
| hydroxymethyl | CCCOC(=O)c1cccc(CO)c1 | CCCOC(=[OH+])c1cccc(CO)c1 | 9.071 |
| acetamido | CCCOC(=O)c1cccc(NC(C)=O)c1 | CCCOC(=[OH+])c1cccc(NC(C)=O)c1 | 9.115 |
| aminomethyl | CCCOC(=O)c1cccc(CN)c1 | CCCOC(=[OH+])c1cccc(CN)c1 | 9.120 |
| dimethylamino | CCCOC(=O)c1cccc(N(C)C)c1 | CCCOC(=[OH+])c1cccc(N(C)C)c1 | 9.185 |